Calculated conformers (gas phase, atoms numbered as in the SMILES, hydrogens last, ±0.4 kJ/mol):

C[C@@H]1NCC[C@@H](N)[C@@H]1C(F)F

| conformer | shape | ΔE (kJ/mol) |
| --- | --- | --- |
| 1 | C5-C6-N7-H22 -174°; C6-C8-C9-F10 158°; C1 on C2 equatorial; N7 on C6 axial; C9 on C8 axial | 0.00 |
| 2 | C5-C6-N7-H22 -70°; C6-C8-C9-F10 157°; C1 on C2 equatorial; N7 on C6 axial; C9 on C8 axial | 3.10 |
| 3 | C5-C6-N7-H22 -60°; C6-C8-C9-F10 -175°; C1 on C2 axial; N7 on C6 equatorial; C9 on C8 equatorial | 7.75 |
| 4 | C5-C6-N7-H22 -179°; C6-C8-C9-F10 -41°; C1 on C2 axial; N7 on C6 equatorial; C9 on C8 equatorial | 9.06 |
| 5 | C5-C6-N7-H22 65°; C6-C8-C9-F10 61°; C1 on C2 equatorial; N7 on C6 axial; C9 on C8 axial | 13.92 |

C[C@@H]1NCC[C@@H](N)[C@H]1C(F)F

| conformer | shape | ΔE (kJ/mol) |
| --- | --- | --- |
| 1 | C5-C6-N7-H22 -62°; C6-C8-C9-F10 -45°; C1 on C2 equatorial; N7 on C6 axial; C9 on C8 equatorial | 0.00 |
| 2 | C5-C6-N7-H22 -174°; C6-C8-C9-F10 -42°; C1 on C2 equatorial; N7 on C6 axial; C9 on C8 equatorial | 3.43 |
| 3 | C5-C6-N7-H22 64°; C6-C8-C9-F10 -54°; C1 on C2 axial; N7 on C6 equatorial; C9 on C8 axial | 6.05 |
| 4 | C5-C6-N7-H22 -72°; C6-C8-C9-F10 179° | 10.08 |
| 5 | C5-C6-N7-H22 -50°; C6-C8-C9-F10 -172°; C1 on C2 axial; N7 on C6 equatorial; C9 on C8 axial | 15.20 |

C[C@@H]1NCC[C@H](N)[C@@H]1C(F)F

| conformer | shape | ΔE (kJ/mol) |
| --- | --- | --- |
| 1 | C5-C6-N7-H22 -68°; C6-C8-C9-F10 157°; C1 on C2 equatorial; N7 on C6 equatorial; C9 on C8 axial | 0.00 |
| 2 | C5-C6-N7-H22 50°; C6-C8-C9-F10 -85°; C1 on C2 equatorial; N7 on C6 equatorial; C9 on C8 axial | 0.23 |
| 3 | C5-C6-N7-H22 -37°; C6-C8-C9-F10 -78°; C1 on C2 equatorial; N7 on C6 equatorial; C9 on C8 axial | 4.92 |
| 4 | C5-C6-N7-H22 -40°; C6-C8-C9-F10 62°; C1 on C2 axial; N7 on C6 axial; C9 on C8 equatorial | 6.87 |
| 5 | C5-C6-N7-H22 -63°; C6-C8-C9-F10 85°; C1 on C2 equatorial; N7 on C6 equatorial; C9 on C8 axial | 7.51 |

C[C@@H]1NCC[C@H](N)[C@H]1C(F)F

| conformer | shape | ΔE (kJ/mol) |
| --- | --- | --- |
| 1 | C5-C6-N7-H22 -51°; C6-C8-C9-F10 -161°; C1 on C2 equatorial; N7 on C6 equatorial; C9 on C8 equatorial | 0.00 |
| 2 | C5-C6-N7-H22 174°; C6-C8-C9-F10 60°; C1 on C2 equatorial; N7 on C6 equatorial; C9 on C8 equatorial | 3.33 |
| 3 | C5-C6-N7-H22 -179°; C6-C8-C9-F10 -62°; C1 on C2 equatorial; N7 on C6 equatorial; C9 on C8 equatorial | 6.02 |
| 4 | C5-C6-N7-H22 170°; C6-C8-C9-F10 -30°; C1 on C2 equatorial; N7 on C6 equatorial; C9 on C8 equatorial | 8.67 |
| 5 | C5-C6-N7-H22 -177°; C6-C8-C9-F10 -30°; C1 on C2 equatorial; N7 on C6 equatorial; C9 on C8 equatorial | 10.75 |